Isomers, calculated (gas phase, 298.15 K):

C14H20 (±0.2 kcal/mol):

isomer                              relative enthalpy (kcal/mol)
Cc1ccc([C@@H]2C[C@H]2C(C)(C)C)cc1   0.0
Cc1ccc([C@@H]2C[C@@H]2C(C)(C)C)cc1  2.9

C4H6FNO2 (±0.18 kcal/mol):

isomer          relative enthalpy (kcal/mol)
O=C(O)C/C=N/CF  0.0
O=C(O)C/C=N\CF  3.7

C11H11FO2 (±0.6 kcal/mol):

isomer                           relative enthalpy (kcal/mol)
Cc1ccc(C(=O)CCC(=O)F)cc1         0.0
O=C1OC[C@@H](c2ccccc2)[C@@H]1CF  10.4
CC(=O)CC(=O)Cc1ccc(F)cc1         17.2
Cc1ccc([C@@H](O)/C=C/C(=O)F)cc1  17.6
CC(=O)OC/C=C/c1cccc(F)c1         20.4
CCC(=O)C(=O)Cc1ccc(F)cc1         20.9
COC(=O)C/C=C/c1cccc(F)c1         22.7
C=CCOC(=O)Cc1ccc(F)cc1           26.3
O=C(OCF)c1cccc(C2CC2)c1          28.0
O=C(CF)C(=O)CCc1ccccc1           28.5
C[C@@H](O)/C=C\C(=O)c1ccc(F)cc1  30.0
COc1ccc(C(=C=O)CCF)cc1           47.6